# (Ag2S)4 clusters (from a machine-learned potential, ±0.5 kcal/mol), computed

isomer,shape,neighbours per atom,relative energy (kcal/mol)
A,round,2.7,0
B,compact,2.5,2
C,compact,2.3,3
D,compact,2.5,4

Isomer A (Å):
S -0.062 2.055 1.173
Ag 2.075 0.581 1.236
Ag 1.894 -1.054 -1.029
S -2.366 -1.227 -1.459
Ag -0.184 -1.797 -2.754
Ag 0.831 1.593 -1.060
S 1.547 -1.963 1.218
Ag -0.578 -2.033 0.007
Ag -0.226 -0.332 2.203
Ag -1.637 0.614 -0.021
Ag -1.174 0.669 -2.782
S 1.383 0.256 -3.034

Neighbours:
Ag: 8 with 2 S
S: 4 with 4 Ag

Isomer B (Å):
Ag (0.01, 2.22, 1.99); Ag (3.05, 4.54, 1.05); Ag (1.48, 1.25, -0.38); S (-0.05, 0.03, 1.02); Ag (4.00, 1.91, 0.84); S (3.03, 3.05, -1.05); Ag (1.96, 0.08, 2.29); Ag (0.73, 3.90, -0.08); Ag (2.56, 2.73, 3.17); S (0.95, 4.43, 2.50); Ag (4.36, -0.83, 1.28); S (4.18, 0.83, 3.04)

Neighbours:
Ag: 7 with 2 S, 1 with 1 S
S: 3 with 4 Ag, 1 with 3 Ag

Isomer C (Å):
Ag -2.721 -1.181 5.299
Ag -0.108 -1.150 1.320
Ag -2.858 -1.357 2.390
S -1.464 0.611 2.192
Ag -1.531 -3.860 1.529
S -3.692 -3.625 2.512
Ag 0.490 -3.043 3.416
Ag -0.466 -0.456 4.079
Ag -2.142 -3.597 4.324
S -0.431 -2.383 5.621
Ag -0.626 -2.786 -0.886
S 0.813 -3.398 0.953

Neighbours:
Ag: 6 with 2 S, 2 with 1 S
S: 2 with 3 Ag, 2 with 4 Ag

---

# (CaS)4 clusters (±0.05 eV)

isomer	shape	neighbours per atom	relative energy (eV)
A	round	3.0	0.0
B	flat	2.5	2.4
C	long	2.8	2.7
D	long	2.8	2.8
E	flattened	2.5	3.2
F	flat	2.0	3.6
G	compact	3.0	4.1

Isomer A (Å):
S 2.281 0.578 0.052
Ca -2.098 0.813 1.351
Ca 0.084 -0.280 -1.160
Ca 0.760 2.685 0.578
S -1.312 1.959 -0.907
Ca 1.072 -0.405 2.196
S -0.193 1.818 2.896
S -0.959 -1.543 0.926

Neighbours:
Ca: 4 with 3 S
S: 4 with 3 Ca

Isomer B (Å):
Ca (1.04, 0.25, 2.06); S (-0.40, 2.11, 0.83); Ca (-2.41, 3.29, -0.21); S (-3.55, 1.44, -1.38); Ca (-1.62, -0.00, -0.42); S (-0.11, -1.85, 0.74); Ca (1.16, -3.11, 2.57); S (2.27, -1.26, 3.78)

Neighbours:
Ca: 2 with 3 S, 2 with 2 S
S: 2 with 3 Ca, 2 with 2 Ca

Isomer C (Å):
8
Ca4S4
S      -1.784      2.066     -1.142
S       1.986      1.729      0.043
Ca     -0.224      0.068     -0.520
Ca      0.519     -3.449     -0.093
Ca      0.212      3.433     -0.640
S       1.562     -1.881     -1.751
S       0.511     -1.680      1.689
Ca      2.677     -0.723      0.407

Neighbours:
Ca: 2 with 2 S, 1 with 4 S, 1 with 3 S
S: 3 with 3 Ca, 1 with 2 Ca

---

# (KBr)6 clusters (machine-learned potential, ±0.05 eV)

| isomer | shape | neighbours per atom | relative energy (eV) |
| --- | --- | --- | --- |
| A | compact | 3.3 | 0.0 |
| B | compact | 3.0 | 0.3 |
| C | compact | 3.5 | 0.7 |
| D | long | 3.0 | 0.8 |
| E | compact | 3.2 | 0.8 |

Isomer A (Å):
atom,x,y,z
K,2.782,-0.113,3.812
Br,1.920,1.962,1.648
Br,-0.117,-0.662,4.752
K,1.777,-0.543,-0.408
K,-1.145,1.252,2.453
Br,-2.215,3.191,0.195
Br,2.860,-2.494,1.830
Br,-1.286,-1.255,0.396
Br,0.764,1.367,-2.712
K,0.721,3.687,-0.658
K,-0.076,-2.979,2.696
K,-2.138,0.809,-1.784

Neighbours:
Br: 4 with 3 K, 2 with 4 K
K: 4 with 3 Br, 2 with 4 Br

Isomer B (Å):
12
K6Br6
K       1.877      2.477      0.011
Br     -3.295     -0.881      0.919
Br      0.389     -3.183      2.250
Br      0.459     -3.088     -2.287
Br     -0.202      2.324     -2.332
K       2.519     -2.712      0.046
K      -1.084     -0.599      3.124
Br     -0.293      2.254      2.211
K      -1.704     -3.341     -0.082
K      -2.344      1.874     -0.134
Br      3.495      0.036     -1.002
K       1.285     -0.250     -3.209

Neighbours:
Br: 6 with 3 K
K: 6 with 3 Br

Isomer C (Å):
atom,x,y,z
Br,1.132,-1.657,-1.566
Br,5.006,-2.881,-0.228
Br,-0.469,-1.776,2.887
Br,2.703,0.833,1.483
Br,1.057,-5.211,0.753
K,3.933,-0.160,-1.109
K,-3.372,-1.050,3.111
K,2.511,-2.447,1.831
K,-0.204,0.431,0.517
Br,-3.211,-0.692,0.127
K,-1.187,-3.207,0.052
K,2.769,-4.420,-1.626

Neighbours:
Br: 4 with 3 K, 1 with 5 K, 1 with 4 K
K: 2 with 3 Br, 2 with 4 Br, 1 with 2 Br, 1 with 5 Br

---

# (MgO)6 clusters (±0.5 kcal/mol)

isomer: A, B, C, D, E, F, G
shape: compact, compact, long, compact, flat, flat, flat
neighbours per atom: 3.0, 3.3, 2.8, 2.7, 2.7, 2.3, 2.5
relative energy (kcal/mol): 0, 7, 57, 66, 76, 78, 78

Isomer A (Å):
O -0.835 -0.510 1.523
Mg -0.551 -1.011 -0.279
Mg 0.719 0.768 -1.722
O 0.095 2.543 -1.521
O -2.061 2.399 0.330
O 0.347 2.063 1.807
Mg 0.959 0.318 1.400
Mg -0.191 3.046 0.281
O -1.091 -0.027 -1.804
Mg -1.463 1.265 1.723
Mg -1.701 1.719 -1.400
O 1.319 -0.365 -0.329

Neighbours:
Mg: 6 with 3 O
O: 6 with 3 Mg

Isomer B (Å):
O (1.39, 2.48, -1.83); Mg (0.69, 0.74, 2.02); O (0.60, -0.25, -2.15); Mg (0.67, 2.51, -0.02); Mg (-0.17, 1.50, -2.39); O (1.64, 0.65, 0.37); O (-1.12, 1.58, -0.74); O (-0.07, 2.48, 1.78); Mg (-1.58, 1.50, 1.09); Mg (-0.14, -0.28, -0.35); O (-0.86, -0.25, 1.46); Mg (2.10, 0.74, -1.47)

Neighbours:
Mg: 4 with 3 O, 2 with 4 O
O: 4 with 3 Mg, 2 with 4 Mg

Isomer C (Å):
atom,x,y,z
O,1.910,1.388,0.923
O,-0.002,-0.755,2.024
O,-0.671,2.651,1.981
O,1.218,4.716,2.444
Mg,-0.703,0.914,1.289
Mg,-0.539,4.347,2.663
O,1.818,-1.262,-0.112
Mg,1.331,2.993,1.701
O,-0.551,0.265,-0.547
Mg,1.841,-0.422,1.624
Mg,-0.063,-1.439,0.220
Mg,1.341,0.508,-0.713

Neighbours:
Mg: 5 with 3 O, 1 with 2 O
O: 5 with 3 Mg, 1 with 2 Mg